Electron affinities of radicals, computed (gas phase, 298.15 K, ±0.4 kcal/mol)

radical	anion	electron affinity (kcal/mol)
CSC1=C[N]C=N1	CSc1c[n-]cn1	57.2
[NH]CC1CN=NN1	[NH-]CC1CN=NN1	33.0
NCC1CN=N[N]1	NCC1CN=N[N-]1	51.3
CS(=O)[CH]C=S	CS(=O)[CH-]C=S	66.5